# Computed enthalpies of isomers of C8H12F3NO (isolated molecules, 298.15 K, ±0.01 eV)

isomer,enthalpy above the lowest of these (eV)
NC(=O)[C@@H]1CCCC[C@@H]1C(F)(F)F,0.069
NC(=O)[C@@H]1CCCC[C@H]1C(F)(F)F,0.000